# Electron affinities of radicals (calculated, isolated molecules, 298.15 K, from a machine-learned potential, ±0.4 kcal/mol)

radical          anion             electron affinity (kcal/mol)
CC(=O)CC=N[O]    CC(=O)CC=N[O-]    45.8
[CH2]C(=O)C=NO   [CH2-]C(=O)C=NO   48.1
[CH2]C(=O)CC=NO  [CH2-]C(=O)CC=NO  48.8
CC(=O)[CH]C=NO   CC(=O)[CH-]C=NO   51.7